Geometry and vibrations (computed, isolated molecules, Å, at the energy minimum):

C=COc1nc(C(C)=O)cs1, C7H7NO2S

Harmonic vibrations (cm^-1): 41, 50, 82, 107, 130, 149, 211, 284, 343, 371, 395, 507, 513, 589, 598, 630, 677, 702, 784, 817, 859, 883, 923, 969, 979, 994, 1045, 1092, 1160, 1243, 1288, 1327, 1361, 1398, 1426, 1468, 1476, 1546, 1564, 1699, 1751, 3053, 3125, 3170, 3179, 3239, 3268, 3282
Zero-point energy: 3.518 eV
Entropy at 298.15 K (vibrations below 60 cm^-1 counted as 60): 441.4 J/(mol K)
Rotational constants (GHz): 1.670, 0.616, 0.451

18
C=COc1nc(C(C)=O)cs1
O 2.19 0.82 0.09
H -3.74 -1.03 -0.60
C -0.68 -0.94 1.00
C 2.83 2.24 -1.65
H -0.37 -2.05 2.86
H 2.60 2.74 -2.58
O -2.70 -2.04 1.46
C -2.09 -1.30 0.71
C -0.00 -1.40 2.09
H -2.63 0.37 -0.52
C 1.22 0.07 0.63
H 0.92 1.28 -1.49
H -2.15 -1.06 -1.41
N 0.02 -0.09 0.16
C -2.70 -0.72 -0.54
C 1.90 1.47 -1.10
S 1.59 -0.76 2.10
H 3.79 2.38 -1.20

C=COc1nccc(OC[Si@@](C)(CC)CC(=O)c2nnns2)n1, C13H17N5O3SSi

Harmonic vibrations (cm^-1): 12, 19, 29, 42, 52, 57, 70, 80, 92, 102, 125, 132, 156, 157, 159, 180, 182, 192, 212, 220, 241, 248, 257, 276, 314, 356, 402, 450, 464, 470, 488, 506, 573, 595, 621, 642, 653, 663, 665, 685, 710, 717, 725, 730, 746, 757, 774, 796, 802, 816, 828, 836, 855, 900, 927, 927, 974, 977, 984, 992, 999, 1005, 1024, 1041, 1049, 1085, 1111, 1142, 1185, 1212, 1250, 1267, 1270, 1274, 1284, 1291, 1300, 1323, 1326, 1340, 1391, 1418, 1421, 1424, 1443, 1458, 1458, 1463, 1465, 1468, 1508, 1518, 1518, 1620, 1639, 1700, 1731, 3019, 3022, 3029, 3033, 3061, 3069, 3102, 3108, 3109, 3112, 3117, 3128, 3179, 3190, 3241, 3241, 3281
Zero-point energy: 8.126 eV
Entropy at 298.15 K (vibrations below 60 cm^-1 counted as 60): 697.9 J/(mol K)
Rotational constants (GHz): 0.281, 0.198, 0.135

40
C=COc1nccc(OC[Si@@](C)(CC)CC(=O)c2nnns2)n1
O -2.58 0.39 -1.08
H -2.16 -2.09 3.96
C 2.22 2.33 1.74
H -1.37 -2.26 -0.68
C 0.32 -1.56 2.25
H 4.17 2.86 1.07
C 1.98 1.32 -0.70
C 1.04 1.70 1.31
N 0.91 1.20 0.09
H -2.81 -2.59 1.59
H 0.10 -1.34 -0.82
O 0.03 1.62 2.16
C 2.84 0.05 -3.88
C -1.20 1.03 1.66
C -1.23 -0.28 -2.85
H 0.32 -2.65 2.18
C -2.92 -1.50 3.46
N -0.50 -1.19 -3.44
C -0.94 -1.27 -0.51
N -0.88 0.17 -5.16
H -2.85 -0.48 3.83
C -1.65 -0.33 -1.42
H 0.28 -1.29 3.31
H -1.54 1.59 0.79
Si -1.12 -0.84 1.32
O 1.78 0.75 -1.91
H -3.89 -1.89 3.76
H 3.57 0.21 -4.65
H 2.30 2.73 2.74
C 3.23 2.39 0.82
H 3.41 1.77 -2.73
C 2.77 0.91 -2.87
H -1.91 1.22 2.47
N 3.14 1.88 -0.42
S -1.70 0.94 -3.93
N -0.32 -0.91 -4.75
H 1.27 -1.20 1.85
H 2.18 -0.80 -3.95
C -2.74 -1.56 1.94
H -3.56 -1.02 1.44

C=CSC#Cc1ncnnc1OC, C8H7N3OS

Harmonic vibrations (cm^-1): 21, 33, 39, 66, 115, 116, 160, 209, 235, 299, 309, 335, 382, 414, 475, 488, 585, 594, 619, 623, 676, 720, 810, 817, 912, 953, 954, 979, 1042, 1046, 1089, 1184, 1200, 1214, 1244, 1287, 1314, 1402, 1420, 1441, 1494, 1501, 1508, 1566, 1575, 1640, 2219, 3063, 3147, 3156, 3179, 3199, 3216, 3253
Zero-point energy: 3.815 eV
Entropy at 298.15 K (vibrations below 60 cm^-1 counted as 60): 483.0 J/(mol K)
Rotational constants (GHz): 1.423, 0.341, 0.276

20
C=CSC#Cc1ncnnc1OC
C 0.38 1.69 -0.12
C 1.83 -0.34 -0.93
H 1.33 -5.02 -1.03
H 2.71 -4.44 -2.11
H 0.98 -2.72 -0.21
H 0.24 4.91 0.07
C 1.94 -4.21 -1.39
N 0.78 2.94 -0.28
C -0.86 1.44 0.53
C -2.49 -0.04 1.33
S 2.77 -1.64 -1.43
C 1.74 -2.98 -0.93
H -3.29 0.43 0.77
N -1.63 2.41 0.96
C -0.06 3.88 0.19
H -2.47 0.36 2.34
C 1.18 0.61 -0.57
H -2.62 -1.12 1.35
O -1.23 0.17 0.68
N -1.22 3.68 0.79

C=CS[C@@](F)(Sc1nncn1C(=O)O)[C@H]1CC[C@@H](C(F)(F)F)C1, C12H13F4N3O2S2

Harmonic vibrations (cm^-1): 17, 27, 33, 48, 61, 65, 74, 87, 95, 116, 128, 149, 154, 187, 201, 220, 244, 254, 275, 295, 305, 319, 352, 372, 400, 422, 430, 481, 504, 523, 539, 557, 584, 586, 614, 641, 654, 670, 694, 724, 736, 760, 775, 798, 848, 861, 873, 899, 927, 944, 952, 955, 968, 986, 1004, 1024, 1046, 1054, 1093, 1111, 1125, 1144, 1157, 1185, 1206, 1209, 1211, 1235, 1250, 1296, 1302, 1306, 1316, 1326, 1329, 1338, 1353, 1358, 1406, 1419, 1428, 1447, 1465, 1496, 1500, 1515, 1536, 1635, 1835, 3060, 3066, 3068, 3077, 3096, 3117, 3128, 3140, 3148, 3187, 3244, 3285, 3783
Zero-point energy: 6.971 eV
Entropy at 298.15 K (vibrations below 60 cm^-1 counted as 60): 661.6 J/(mol K)
Rotational constants (GHz): 0.500, 0.119, 0.113

36
C=CS[C@@](F)(Sc1nncn1C(=O)O)[C@H]1CC[C@@H](C(F)(F)F)C1
H -0.20 -4.88 1.38
O -2.71 -4.58 0.71
H 0.81 2.24 -1.86
C 1.50 1.52 -1.40
S -0.48 -0.93 -1.73
H -1.81 -3.43 -2.27
N 0.99 -3.14 1.61
H 1.79 0.80 -2.17
C -0.57 0.35 -0.46
H -2.89 -0.59 -1.74
O -3.39 -2.52 1.32
C 2.19 2.73 0.59
C -2.48 -3.46 1.04
H 2.92 2.53 1.37
H 1.42 0.02 0.16
C -2.53 -2.63 -2.16
H -3.57 -2.87 -2.33
C 0.87 1.98 0.87
C 0.82 0.87 -0.19
H 3.50 1.52 -0.62
C 2.69 2.23 -0.78
H 0.82 1.59 1.88
C -0.10 -3.81 1.40
H -4.25 -2.92 1.14
C -0.64 -1.70 1.34
S -1.48 -0.20 1.06
C 1.99 4.22 0.60
N 0.64 -1.79 1.58
H 3.08 3.04 -1.40
F -1.39 1.39 -0.88
F 3.15 4.88 0.43
F 1.47 4.65 1.76
F 1.16 4.63 -0.37
N -1.18 -2.98 1.22
C -2.17 -1.39 -1.85
H 0.02 2.65 0.73

C=CS[C@@]1(CSC)C[C@@](C(N)=O)(C(=O)OC)CN1[C@@H](C)CSC, C15H26N2O3S3

Harmonic vibrations (cm^-1): 16, 24, 30, 32, 35, 43, 48, 51, 79, 89, 109, 119, 126, 144, 155, 158, 170, 174, 178, 192, 204, 207, 218, 221, 232, 251, 272, 295, 309, 312, 339, 364, 375, 377, 413, 424, 440, 469, 498, 517, 594, 615, 628, 644, 681, 684, 727, 739, 742, 744, 774, 786, 817, 817, 831, 841, 887, 900, 911, 942, 956, 972, 979, 983, 984, 1007, 1015, 1020, 1037, 1047, 1056, 1076, 1094, 1116, 1144, 1150, 1156, 1180, 1185, 1213, 1222, 1238, 1249, 1258, 1262, 1273, 1284, 1298, 1330, 1348, 1356, 1359, 1360, 1367, 1387, 1405, 1419, 1420, 1456, 1465, 1475, 1476, 1478, 1489, 1492, 1492, 1494, 1495, 1505, 1508, 1532, 1621, 1634, 1755, 1764, 3018, 3027, 3037, 3038, 3040, 3042, 3065, 3067, 3074, 3082, 3099, 3118, 3122, 3126, 3128, 3134, 3134, 3144, 3146, 3146, 3149, 3161, 3184, 3241, 3573, 3722
Zero-point energy: 10.983 eV
Entropy at 298.15 K (vibrations below 60 cm^-1 counted as 60): 764.4 J/(mol K)
Rotational constants (GHz): 0.238, 0.173, 0.144

49
C=CS[C@@]1(CSC)C[C@@](C(N)=O)(C(=O)OC)CN1[C@@H](C)CSC
C -0.53 1.98 -0.62
H 4.30 1.17 0.96
H -1.72 0.48 2.78
H 1.66 -1.57 -1.30
H 2.63 -3.55 -0.08
C -0.34 -1.71 -0.51
H -1.79 5.10 -0.89
H -2.46 -1.96 -0.15
H -3.98 -1.73 2.55
H 3.69 0.91 2.69
C -3.22 -1.87 3.32
H -2.49 -0.09 1.29
C 3.51 0.85 1.62
C -0.99 0.62 -1.11
S 1.09 -0.27 2.13
H 2.18 0.32 0.06
C 2.36 0.38 1.13
O 1.27 1.64 -2.15
H 3.30 1.94 -1.83
H 0.40 2.28 1.35
H -1.71 -3.28 -1.05
C -1.57 3.08 -0.91
H 2.80 1.27 -3.41
C 0.84 2.39 -1.14
H 2.13 -5.23 -0.33
S 1.00 -3.80 -1.83
C -0.46 1.76 0.91
O -2.73 2.81 -1.17
H -1.36 2.15 1.38
H -0.73 0.44 -2.15
C 1.78 -4.21 -0.26
C 2.58 1.99 -2.64
H 1.08 -4.14 0.57
N -1.13 4.35 -0.78
H -2.03 -1.75 -1.86
H 0.41 -1.65 -2.54
H -3.37 -2.83 3.80
H -0.17 4.54 -0.55
C 0.71 -2.04 -1.57
N -0.26 -0.28 -0.23
C -0.37 0.23 1.12
H -0.04 -2.21 0.42
C -1.61 -0.20 1.93
H -3.31 -1.08 4.06
H -2.08 0.56 -1.01
C -1.72 -2.20 -0.91
H 2.56 3.00 -3.04
O 1.47 3.31 -0.68
S -1.57 -1.89 2.60

C=CS[C@@]1(OC(F)(F)F)S[C@@H](C)[C@@H](NOCN)[C@@]1(Cl)NN, C9H16ClF3N4O2S2

Harmonic vibrations (cm^-1): 37, 40, 45, 55, 67, 76, 83, 101, 126, 137, 150, 163, 173, 195, 197, 214, 232, 240, 255, 269, 272, 290, 303, 309, 325, 352, 372, 380, 389, 424, 460, 462, 479, 528, 535, 579, 600, 627, 656, 692, 708, 729, 735, 790, 816, 819, 852, 873, 895, 902, 918, 940, 953, 984, 995, 1009, 1038, 1046, 1052, 1077, 1079, 1107, 1146, 1159, 1166, 1218, 1223, 1232, 1255, 1272, 1278, 1291, 1297, 1321, 1359, 1366, 1394, 1404, 1410, 1416, 1421, 1480, 1500, 1501, 1516, 1536, 1637, 1675, 1709, 3040, 3050, 3061, 3073, 3108, 3128, 3152, 3156, 3202, 3248, 3420, 3435, 3532, 3534, 3556, 3623
Zero-point energy: 7.545 eV
Entropy at 298.15 K (vibrations below 60 cm^-1 counted as 60): 668.1 J/(mol K)
Rotational constants (GHz): 0.337, 0.202, 0.185

37
C=CS[C@@]1(OC(F)(F)F)S[C@@H](C)[C@@H](NOCN)[C@@]1(Cl)NN
C -4.70 0.57 -1.07
H 0.69 0.09 2.99
S -2.70 1.67 0.37
H 2.26 1.82 1.02
H -1.92 -0.42 1.34
F -0.61 3.23 -3.01
H 1.42 0.67 -0.79
C 1.39 1.23 1.29
H 3.15 -2.92 -1.93
H 3.39 -3.02 -0.17
H -5.22 0.39 -0.15
N 1.94 -0.99 0.35
N -0.69 -1.98 1.48
H 0.84 -3.42 -1.52
O 2.39 -1.38 -0.95
H 2.45 0.03 2.76
H -0.87 -2.48 0.61
H 0.30 -2.08 1.66
C -0.94 1.45 -0.03
H 1.70 1.48 3.40
H 1.14 -3.60 0.08
C -0.40 3.12 -1.71
C -3.48 1.10 -1.10
C 2.67 -2.79 -0.96
N 1.55 -3.66 -0.84
F 0.88 3.45 -1.49
N -0.92 -0.60 1.27
H -5.20 0.32 -2.00
H 2.80 -0.68 0.81
C 1.13 0.21 0.16
Cl -0.83 -0.96 -1.40
C -0.39 -0.01 0.10
H -2.94 1.29 -2.03
S -0.04 2.37 1.25
C 1.56 0.66 2.69
F -1.16 4.01 -1.08
O -0.66 1.84 -1.38